Tautomers, calculated (gas phase, 298.15 K, ±3 kJ/mol)

tautomer A	tautomer B	ΔH (A to B) (kJ/mol)	ΔG (A to B) (kJ/mol)
N=C(N)C(O)OCCc1ccccc1	NC(N)C(=O)OCCc1ccccc1	-39	-37
NC(N)=C(O)OCCc1ccccc1	NC(N)C(=O)OCCc1ccccc1	-95	-94
CC(=O)C1C=Nc2cc(C(C)C)ccc21	CC(=O)c1c[nH]c2cc(C(C)C)ccc12	-62	-62
CC(O)=C1C=Nc2cc(C(C)C)ccc21	CC(=O)c1c[nH]c2cc(C(C)C)ccc12	-65	-66
C=C(O)c1c[nH]c2cc(C(C)C)ccc12	CC(=O)c1c[nH]c2cc(C(C)C)ccc12	-59	-62
C=C(O)C1C=Nc2cc(C(C)C)ccc21	CC(=O)c1c[nH]c2cc(C(C)C)ccc12	-111	-114